**Computed bond lengths and angles (isolated molecules, atoms numbered as in the SMILES, hydrogens last)**

C=CCNc1cccc(C2CC2)c1

bond: length (Å)
C1=C2: 1.331
C2-C3: 1.495
C3-N4: 1.451
N4-C5: 1.394
C5:C6: 1.402
C6:C7: 1.383
C7:C8: 1.394
C8:C9: 1.391
C9-C10: 1.484
C10-C11: 1.508
C11-C12: 1.498
C9:C13: 1.399
C13:C5: 1.394
C12-C10: 1.509

angle: value (degrees)
C1-C2-C3: 123.6
C2-C3-N4: 109.8
C3-N4-C5: 119.8
N4-C5-C6: 118.9
N4-C5-C13: 122.1
C6-C5-C13: 119.0
C5-C6-C7: 120.1
C6-C7-C8: 120.7
C7-C8-C9: 119.9
C8-C9-C10: 119.4
C8-C9-C13: 119.3
C10-C9-C13: 121.3
C9-C10-C11: 121.0
C9-C10-C12: 120.7

c1cc2c(nn1)C[C@@H](N[C@@H]1O[C@@H]3NCC[C@@H]3[C@H]3CC[C@@H]31)CCNC2

bond: length (Å)
C1:C2: 1.391
C2:C3: 1.379
C3:C4: 1.405
C4:N5: 1.336
N5:N6: 1.331
C4-C7: 1.498
C7-C8: 1.532
C8-N9: 1.468
N9-C10: 1.427
C10-O11: 1.455
O11-C12: 1.435
C12-N13: 1.435
N13-C14: 1.470
C14-C15: 1.526
C15-C16: 1.528
C16-C17: 1.515
C17-C18: 1.545
C18-C19: 1.558
C19-C20: 1.543
C8-C21: 1.527
C21-C22: 1.534
C22-N23: 1.466
N23-C24: 1.461
N6:C1: 1.329
C20-C10: 1.520
C24-C3: 1.507
C16-C12: 1.550
C20-C17: 1.526

angle: value (degrees)
C2-C1-N6: 123.3
C1-C2-C3: 118.3
C2-C3-C4: 116.1
C2-C3-C24: 120.7
C4-C3-C24: 123.2
C3-C4-N5: 122.8
C3-C4-C7: 122.5
N5-C4-C7: 114.7
C4-N5-N6: 120.6
N5-N6-C1: 118.9
C4-C7-C8: 111.6
C7-C8-N9: 109.4
C7-C8-C21: 113.7
N9-C8-C21: 107.6